## Geometry (calculated, isolated molecules, Å, at the energy minimum)

30
C10H11N7O2
H 6.192 -0.543 1.467
C -4.954 -0.519 -1.314
C -2.801 0.629 -0.867
O 1.600 -0.856 2.452
H 3.772 -0.640 2.091
N -0.636 0.605 -0.829
H 6.825 0.191 -0.818
H -3.054 -0.213 1.058
C -1.063 0.125 0.310
H -5.113 -1.024 -2.257
N -5.430 -1.149 -0.313
N -1.758 0.924 -1.585
C 1.105 -0.405 1.438
O -5.165 -0.462 0.896
C 5.429 -0.269 0.753
C 3.608 0.441 -1.109
N 4.891 0.496 -1.449
H 2.891 0.729 -1.870
N -0.293 -0.320 1.355
H -5.669 -0.977 1.531
C 4.087 -0.325 1.111
H -0.745 -0.663 2.184
C -4.223 0.794 -1.276
N 1.760 0.043 0.341
N -2.421 0.119 0.348
C 5.787 0.142 -0.522
H 1.181 0.382 -0.427
H -4.220 1.243 -2.265
H -4.734 1.464 -0.584
C 3.149 0.039 0.150
SMILES: O=C(Nc1cccnc1)Nc1nnc(C/C=N\O)[nH]1

26
C11H7F3N4O
C -2.117 0.246 -1.334
C -4.153 0.650 -3.092
N 0.679 -0.954 3.065
H -3.728 -0.290 -0.013
H -4.983 0.801 -3.767
C -2.848 0.877 -3.506
F 4.812 -1.612 2.598
F 4.964 0.125 1.332
H -0.773 0.842 -2.902
F 4.613 0.354 3.446
C 1.998 -0.869 3.182
N -1.174 0.001 -0.327
H 2.815 0.242 0.092
N -4.464 0.237 -1.859
C -3.461 0.044 -1.010
H -2.651 1.211 -4.514
N 0.118 -0.620 1.904
C -1.798 0.675 -2.619
C 2.837 -0.443 2.148
H 2.396 -1.152 4.146
H -1.514 -0.317 0.571
C 0.870 -0.212 0.890
C 2.260 -0.099 0.952
O 0.811 0.510 -1.363
C 0.169 0.142 -0.396
C 4.321 -0.389 2.376
SMILES: O=C(Nc1cccnc1)c1cc(C(F)(F)F)cnn1

27
C12H8N6O
C 0.953 -2.560 -0.190
C 1.745 -3.060 -1.182
H 0.605 -3.150 0.643
N -2.352 3.652 1.782
N 0.915 -0.360 -1.209
H 2.082 -4.087 -1.207
C 2.821 -0.549 -4.113
C -0.316 -0.660 0.848
H -3.299 1.636 4.297
N 3.265 -1.840 -4.175
C 1.700 -0.847 -2.200
C -2.039 1.010 2.677
C -1.428 1.448 1.505
H -1.913 -0.005 3.013
H -1.150 3.134 0.198
C 0.567 -1.196 -0.256
N -0.625 0.646 0.686
C -2.806 1.929 3.382
C -1.619 2.775 1.108
O -0.679 -1.384 1.759
H 3.145 0.073 -4.935
H -0.225 1.065 -0.143
N 2.065 -0.007 -3.190
C 2.134 -2.186 -2.223
N 2.921 -2.657 -3.228
C -2.937 3.226 2.907
H -3.529 3.955 3.443
SMILES: O=C(Nc1cccnc1)c1ccc2nncnc2n1

25
C12H10N2O
C -2.887 0.074 -0.433
N -0.546 -0.348 0.241
H 5.401 1.011 0.152
H -2.618 0.944 -1.006
C 2.168 0.370 0.930
C -1.911 -0.666 0.230
H -1.567 -2.387 1.475
H 4.357 1.545 -2.027
C 3.543 0.498 1.091
H -5.520 -1.844 0.506
H 1.892 1.347 -2.295
C 3.744 1.216 -1.199
C -4.501 -1.492 0.415
C -4.203 -0.359 -0.329
C 4.333 0.914 0.026
C 0.104 0.566 -0.544
H -4.992 0.184 -0.827
H 1.563 0.079 1.779
O -0.451 1.243 -1.389
H 3.994 0.283 2.049
N -3.570 -2.207 1.053
C 2.371 1.101 -1.358
C -2.312 -1.794 0.953
H 0.033 -0.944 0.806
C 1.577 0.665 -0.299
SMILES: O=C(Nc1cccnc1)c1ccccc1

24
C11H9N3O
C 0.630 -0.338 1.800
H 0.165 -2.644 4.209
H 1.953 1.337 2.062
C 0.008 2.015 -2.962
H 1.788 -1.139 5.334
N 0.095 1.352 -1.809
N 1.945 0.167 3.753
C -1.480 -0.247 -2.669
C -0.640 0.244 -1.677
H -0.589 -2.106 1.884
C -0.803 1.607 -4.014
H -2.204 0.108 -4.661
C -0.542 -0.505 -0.374
C 1.445 -0.930 4.330
C 0.539 -1.769 3.698
H -0.836 2.185 -4.926
H 0.613 2.909 -3.046
H 0.735 0.929 0.158
O -1.175 -1.528 -0.182
H -2.040 -1.151 -2.481
C -1.562 0.454 -3.863
N 0.302 0.085 0.509
C 0.113 -1.480 2.408
C 1.539 0.444 2.519
SMILES: O=C(Nc1cccnc1)c1ccccn1

21
C8H7N5O
N 0.055 0.353 -0.200
N 0.295 1.610 3.205
H -0.375 -1.795 1.459
N 0.174 0.573 -4.538
C 0.040 0.300 1.203
C -0.169 -0.735 3.331
C -0.137 -0.667 -1.077
N -0.210 -1.212 -3.452
H 0.457 2.408 1.320
C 0.209 0.872 -3.214
C -0.038 -0.276 -2.497
O -0.371 -1.824 -0.773
H -0.342 -1.602 3.952
C -0.190 -0.853 1.948
H 0.241 1.258 -0.598
H -0.408 -2.189 -3.307
C 0.074 0.499 3.916
H 0.093 0.610 4.991
N -0.082 -0.701 -4.674
H 0.405 1.875 -2.879
C 0.276 1.498 1.883
SMILES: O=C(Nc1cccnc1)c1cnn[nH]1